## Calculated molecules in contact (isolated molecules, best geometry found, against the relaxed molecules far apart, ±0.4 kJ/mol)

pair                                          interaction energy (kJ/mol)
CS (methanethiol) with C#C (acetylene)        -10.7
CC#CCCO with Clc1ccccc1 (chlorobenzene)       -13.7
C[SiH2]OCBr with c1ccccc1 (benzene)           -15.1
CC[C@@H](C)S with N#Cc1ccccc1 (benzonitrile)  -20.6
O/N=C/CF with COC=O (methyl formate)          -24.0
CC(=O)C[SiH2]F with c1cc[nH]c1 (pyrrole)      -27.4
C[C@@H](O)[C@@H](N)O with CCO (ethanol)       -31.0
[F-] (fluoride) with CC (ethane)              -33.2

10
CS and C#C, interaction energy -10.7 kJ/mol
C 1.341 0.752 -0.613
S 0.213 0.664 -2.026
H 1.884 1.691 -0.608
H 2.047 -0.064 -0.740
H 0.808 0.611 0.323
H -0.540 1.719 -1.699
C -1.369 -1.196 0.762
C -1.511 -1.493 1.920
H -1.230 -0.924 -0.258
H -1.643 -1.761 2.939

24
C[SiH2]OCBr and c1ccccc1, interaction energy -15.1 kJ/mol
C -2.928 -2.932 -1.249
Si -2.878 -1.093 -1.070
O -1.716 -0.767 0.066
C -1.012 0.409 0.113
Br -2.138 1.939 0.661
H -1.970 -3.313 -1.598
H -3.158 -3.402 -0.294
H -3.696 -3.227 -1.964
H -4.184 -0.565 -0.636
H -2.478 -0.420 -2.326
H -0.616 0.709 -0.854
H -0.235 0.354 0.865
C 2.585 -0.287 1.010
C 2.272 0.618 2.021
C 1.937 1.930 1.701
C 1.918 2.339 0.371
C 2.236 1.435 -0.639
C 2.567 0.122 -0.319
H 2.840 -1.307 1.259
H 2.286 0.300 3.054
H 1.686 2.631 2.484
H 1.650 3.356 0.122
H 2.221 1.753 -1.672
H 2.809 -0.581 -1.104